# Computed conformers of COC(=O)[C@@H]1C[C@H](NC(C)=O)OC1=O (isolated molecules, atoms numbered as in the SMILES, hydrogens last, ±0.1 kcal/mol)

conformer: shape, relative energy (kcal/mol)
1: C1-O2-C3-O4 3°; O2-C3-C5-C6 -150°; C6-C7-N8-C9 152°; C7-N8-C9-C10 172°; hydrogen bond N8-H···O4 2.08 Å, 0.00
2: C1-O2-C3-O4 3°; O2-C3-C5-C6 -150°; C6-C7-N8-C9 150°; C7-N8-C9-C10 177°; hydrogen bond N8-H···O4 2.07 Å, 0.05
3: C1-O2-C3-O4 3°; O2-C3-C5-C6 -150°; C6-C7-N8-C9 153°; C7-N8-C9-C10 175°; hydrogen bond N8-H···O4 2.07 Å, 0.11
4: C1-O2-C3-O4 3°; O2-C3-C5-C6 -156°; C6-C7-N8-C9 170°; C7-N8-C9-C10 -13°; hydrogen bond N8-H···O4 2.12 Å, 2.48
5: C1-O2-C3-O4 4°; O2-C3-C5-C6 -152°; C6-C7-N8-C9 169°; C7-N8-C9-C10 -13°, 4.15